# Electron affinities of radicals (calculated, gas phase, 298.15 K, ±0.4 kcal/mol)

| radical | anion | electron affinity (kcal/mol) |
| --- | --- | --- |
| [NH]CC=CB(O)O | [NH-]CC=CB(O)O | 27.6 |
| [CH2]S(=O)C=CB(O)O | [CH2-]S(=O)C=CB(O)O | 56.3 |
| NCC=CB([O])O | NCC=CB([O-])O | 72.9 |
| [O]B(O)C=C[SiH3] | [O-]B(O)C=C[SiH3] | 76.8 |
| [O]B(O)C=CF | [O-]B(O)C=CF | 77.0 |
| CS(=O)C=CB([O])O | CS(=O)C=CB([O-])O | 79.5 |